# Tautomers (computed, gas phase, 298.15 K, ±0.02 eV)

tautomer A,tautomer B,ΔH (A to B) (eV),ΔG (A to B) (eV)
NCC1=NCC(=O)C=C1,NCc1ccc(O)cn1,-0.699,-0.665
CC(C)C1C=C(O)N(c2ccccc2)C1,CC(C)C1CC(=O)N(c2ccccc2)C1,-1.240,-1.231